Geometry (computed, isolated molecules, Å, at the energy minimum):

10
C3H5ClO
C 0.1487 -0.3885 -0.3487
H -0.6269 -0.2509 1.6619
C 0.3337 -0.3047 1.1554
H 0.9029 0.5810 1.4271
H -0.4319 -1.2628 -0.6454
O -0.9519 1.7588 -0.3069
C -0.5586 0.8143 -0.9020
H 0.8660 -1.1829 1.5137
H 1.0993 -0.4686 -0.8776
Cl -0.7813 0.7043 -2.6775

Structure: CCC(=O)Cl